Calculated bond lengths and angles (isolated molecules, atoms numbered as in the SMILES, hydrogens last):

**Fc1ccc([C@@H]2CC[C@@H](S)CC2)cc1**

bond	length (Å)
F1-C2	1.344
C2:C3	1.381
C3:C4	1.392
C4:C5	1.394
C5-C6	1.508
C6-C7	1.531
C7-C8	1.526
C8-C9	1.524
C9-S10	1.817
C9-C11	1.524
C11-C12	1.526
C5:C13	1.397
C13:C14	1.389
C14:C2	1.383
C12-C6	1.531

angle	value (degrees)
F1-C2-C3	119.0
F1-C2-C14	118.8
C3-C2-C14	122.1
C2-C3-C4	118.3
C3-C4-C5	121.5
C4-C5-C6	120.6
C4-C5-C13	118.2
C6-C5-C13	121.3
C5-C6-C7	112.3
C5-C6-C12	112.2
C7-C6-C12	109.7
C6-C7-C8	111.4
C7-C8-C9	111.2
C8-C9-S10	112.2

**O=C(C/C=N/O)NC1CC1**

bond	length (Å)
O1=C2	1.215
C2-C3	1.526
C3-C4	1.491
C4=N5	1.274
N5-O6	1.401
C2-N7	1.360
N7-C8	1.428
C8-C9	1.495
C9-C10	1.505
C10-C8	1.498

angle	value (degrees)
O1-C2-C3	122.1
O1-C2-N7	123.3
C3-C2-N7	114.6
C2-C3-C4	113.5
C3-C4-N5	119.1
C4-N5-O6	110.7
C2-N7-C8	121.2
N7-C8-C9	118.1
N7-C8-C10	117.2
C9-C8-C10	60.4
C8-C9-C10	59.9
C9-C10-C8	59.7

**CS(=O)(=O)/C=C\C=C/[N+](=O)[O-]**

bond	length (Å)
C1-S2	1.765
S2=O3	1.431
S2=O4	1.434
S2-C5	1.762
C5=C6	1.343
C6-C7	1.454
C7=C8	1.339
C8-N9	1.453
N9=O10	1.225
N9-O11	1.224

angle	value (degrees)
C1-S2-O3	108.1
C1-S2-O4	107.8
C1-S2-C5	102.4
O3-S2-O4	120.1
O3-S2-C5	106.4
O4-S2-C5	110.6
S2-C5-C6	128.5
C5-C6-C7	125.9
C6-C7-C8	128.1
C7-C8-N9	126.5
C8-N9-O10	120.1
C8-N9-O11	115.2
O10-N9-O11	124.7

**O=C(CF)/N=C\c1ccc(F)cc1**

bond	length (Å)
O1=C2	1.210
C2-C3	1.520
C3-F4	1.377
C2-N5	1.381
N5=C6	1.270
C6-C7	1.470
C7:C8	1.399
C8:C9	1.387
C9:C10	1.385
C10-F11	1.338
C10:C12	1.383
C12:C13	1.387
C13:C7	1.397

angle	value (degrees)
O1-C2-C3	119.7
O1-C2-N5	124.6
C3-C2-N5	115.2
C2-C3-F4	112.5
C2-N5-C6	126.9
N5-C6-C7	128.8
C6-C7-C8	123.3
C6-C7-C13	117.5
C8-C7-C13	119.3
C7-C8-C9	120.3
C8-C9-C10	118.7
C9-C10-F11	118.7
C9-C10-C12	122.5
F11-C10-C12	118.7

**O=S(=O)(Nc1cccnc1)[C@H]1CC[C@H]2CCCC[C@@H]2C1**

bond	length (Å)
O1=S2	1.427
S2=O3	1.428
S2-N4	1.645
N4-C5	1.408
C5:C6	1.392
C6:C7	1.387
C7:C8	1.390
C8:N9	1.335
N9:C10	1.330
S2-C11	1.800
C11-C12	1.529
C12-C13	1.524
C13-C14	1.524
C14-C15	1.525
C15-C16	1.524
C16-C17	1.525
C17-C18	1.525
C18-C19	1.525
C19-C20	1.526
C10:C5	1.396
C20-C11	1.530
C19-C14	1.530

angle	value (degrees)
O1-S2-O3	121.6
O1-S2-N4	107.3
O1-S2-C11	107.3
O3-S2-N4	103.5
O3-S2-C11	105.6
N4-S2-C11	111.4
S2-N4-C5	128.2
N4-C5-C6	123.4
N4-C5-C10	118.2
C6-C5-C10	118.3
C5-C6-C7	117.8
C6-C7-C8	119.7
C7-C8-N9	122.9
C8-N9-C10	117.3